## Heats of reaction, computed (gas phase, 298.15 K, from a machine-learned potential, ±2 kJ/mol)

| reaction | type | heat of reaction (kJ/mol) |
| --- | --- | --- |
| C#CC(Br)CCl + O (water) ⇌ C#CC(Br)CO + Cl (hydrogen chloride) | exchange of chlorine for hydroxyl | 13 |
| C#CC(Br)CCl + Cl (hydrogen chloride) ⇌ C#CC(Cl)CCl + Br (hydrogen bromide) | exchange of bromine for chlorine | 11 |
| C#CC(Br)CCl ⇌ C#CC=CCl + Br (hydrogen bromide) | loss of hydrogen bromide | 50 |
| C#CC(Br)CCl + C (methane) ⇌ C#C (acetylene) + CC(Br)CCl | exchange of groups with methane | 5 |
| C#CC(Br)CO + N (ammonia) ⇌ C#CC(N)CO + Br (hydrogen bromide) | exchange of bromine for amino | 6 |
| C#CC(Br)CO ⇌ C#CC(Br)C=O + [H][H] (hydrogen) | loss of hydrogen from the alcohol | 92 |
| C#CC(Br)CO + ClCl (chlorine) ⇌ C#CC(Br)C(O)Cl + Cl (hydrogen chloride) | chlorination of a saturated carbon | -129 |
| C#CC(Br)CO + ClCl (chlorine) ⇌ C#CC(Cl)(Br)CO + Cl (hydrogen chloride) | chlorination of a saturated carbon | -98 |